Electron affinities of radicals, calculated (isolated molecules, 298.15 K, ±0.5 kcal/mol)

{"radical": "[C]#CCC=NCc1cccs1", "anion": "[C-]#CCC=NCc1cccs1", "electron_affinity_kcal_per_mol": 73.1}
{"radical": "[NH]C(=O)C=CC[N+](=O)[O-]", "anion": "[NH-]C(=O)C=CC[N+](=O)[O-]", "electron_affinity_kcal_per_mol": 79.5}